Calculated bonds broken and formed (isolated molecules, 298.15 K, bond dissociation enthalpies in kcal/mol, ±0.5 kcal/mol)

COC(=O)C=CC1CO1 + C (methane) -> CC=CC(=O)OC + C1CO1 (ethylene oxide); broken C-C in COC(=O)C=CC1CO1 109.5, C-H in C (methane) 104.7; formed C-C in CC=CC(=O)OC 104.0, C-H in C1CO1 (ethylene oxide) 103.9; ΔH 214.2 - 207.9 = 6.3 kcal/mol